# Electron affinities of radicals, calculated (isolated molecules, 298.15 K, ±0.02 eV)

radical: anion; electron affinity (eV)
C[CH]C(=O)c1cccc([N+](=O)[O-])c1: C[CH-]C(=O)c1cccc([N+](=O)[O-])c1; 2.328
[N-]=[N+]=CC(=O)[CH]c1ccco1: [N-]=[N+]=CC(=O)[CH-]c1ccco1; 1.977
CSc1cccc(S(=O)(=O)[N]CO)c1: CSc1cccc(S(=O)(=O)[N-]CO)c1; 3.595
C[C]1CC(S)CCC1=O: C[C-]1CC(S)CCC1=O; 1.756
CC1CC([S])CCC1=O: CC1CC([S-])CCC1=O; 2.518
CC1CC(S)C[CH]C1=O: CC1CC(S)C[CH-]C1=O; 1.877
[O]Cc1cocc1Cl: [O-]Cc1cocc1Cl; 2.257
[NH]C(=O)c1ccc2nc(CN)[nH]c2c1: [NH-]C(=O)c1ccc2nc(CN)[nH]c2c1; 2.980
NCC1=Nc2ccc(C(N)=O)cc2[N]1: NCc1nc2ccc(C(N)=O)cc2[n-]1; 3.532